# Computed conformers of C=C(C)[C@H](O)CB(O)O (isolated molecules, atoms numbered as in the SMILES, hydrogens last, ±0.4 kJ/mol)

| conformer | shape | ΔE (kJ/mol) |
| --- | --- | --- |
| 1 | C1-C2-C4-O5 -114°; C2-C4-O5-H16 54°; C2-C4-C6-B7 179°; C4-C6-B7-O8 151°; C6-B7-O8-H19 178°; hydrogen bond O9-H···O5 1.92 Å | 0.00 |
| 2 | C1-C2-C4-O5 -127°; C2-C4-O5-H16 -171°; C2-C4-C6-B7 -57°; C4-C6-B7-O8 -64°; C6-B7-O8-H19 178° | 31.30 |
| 3 | C1-C2-C4-O5 -124°; C2-C4-O5-H16 -82°; C2-C4-C6-B7 -56°; C4-C6-B7-O8 116°; C6-B7-O8-H19 -179° | 32.66 |
| 4 | C1-C2-C4-O5 -129°; C2-C4-O5-H16 -75°; C2-C4-C6-B7 177°; C4-C6-B7-O8 -114°; C6-B7-O8-H19 178° | 33.00 |